Reaction enthalpies from bond strengths, calculated (gas phase, 298.15 K, bond dissociation enthalpies in kJ/mol, ±1.9 kJ/mol):

C=CNC(S)C=C + Cl -> C=CNC(S)(Cl)C=C + [H][H]: ΔH 63 kJ/mol
  broken: C-H in C=CNC(S)C=C 336, Cl-H in Cl 431
  formed: C-Cl in C=CNC(S)(Cl)C=C 269, H-H in [H][H] 435

OCn1ccnn1 + O -> On1ccnn1 + CO: ΔH 211 kJ/mol
  broken: N-C in OCn1ccnn1 399, O-H in O 496
  formed: N-O in On1ccnn1 282, C-H in CO 402

CN(CCO)C(=O)CN + [H][H] -> NCC=O + CNCCO: ΔH 45 kJ/mol
  broken: C-N in CN(CCO)C(=O)CN 376, H-H in [H][H] 435
  formed: C-H in NCC=O 372, N-H in CNCCO 394

CSCC(=O)NO + C -> CSCC(C)=O + NO: ΔH 57 kJ/mol
  broken: C-N in CSCC(=O)NO 331, C-H in C 438
  formed: C-C in CSCC(C)=O 357, N-H in NO 355